# Computed isomers (isolated molecules, 298.15 K)

## C7H7NO3 (±0.2 kcal/mol)

isomer: enthalpy above the lowest of these (kcal/mol)
CC(=O)COC(=O)/C=C\C#N: 2.5
CC(=O)COC(=O)/C=C/C#N: 0.0

## C10H13N7O (±0.8 kcal/mol)

CN[C@]1(Cn2ccnn2)c2nncnc2C[C@@H]1O: 51.9
O=C(Nc1nn[nH]n1)[C@H]1CC[C@@H]1Cc1cc[nH]n1: 37.7
CC(=O)c1cnc([C@](C)(CN)c2nnn[nH]2)nc1: 22.9
O=C(Nc1ncn[nH]1)[C@H]1CCCCc2nn[nH]c21: 4.4
NCc1cc(Nc2c[nH]cn2)nnc1CC(N)=O: 0.0

## C13H18F2 (±0.2 kcal/mol)

C#C[C@H]1C[C@H]2CCCC[C@@H](C(F)F)[C@H]2C1: 4.4
C#C[C@H]1C[C@H]2CCCC[C@H](C(F)F)[C@@H]2C1: 1.7
C#C[C@H]1C[C@H]2CCCC[C@@H](C(F)F)[C@@H]2C1: 1.2
C#C[C@H]1C[C@H]2CCCC[C@H](C(F)F)[C@H]2C1: 0.0

## C3H8O5S2 (±0.5 kcal/mol)

COS(=O)(=O)OC[S@](C)=O: 15.4
CS(=O)(=O)COS(C)(=O)=O: 0.0

## C10H11Br (±0.5 kcal/mol)

C=CCc1cccc(CBr)c1: 2.0
C=C(C)[C@H](Br)c1ccccc1: 0.0

## C10H14N2O3S (±0.3 kcal/mol)

C[C@H]1C[C@H](O)N[C@H]1S(=O)(=O)c1ccccn1: 3.7
C[C@H]1C[C@@H](O)N[C@@H]1S(=O)(=O)c1ccccn1: 3.0
C[C@H]1C[C@@H](O)N[C@H]1S(=O)(=O)c1ccccn1: 1.6
C[C@H]1C[C@H](O)N[C@@H]1S(=O)(=O)c1ccccn1: 0.0